Geometry and vibrations, calculated (isolated molecules, Å, at the energy minimum)

CN[C@H]1C[C@H](F)c2ccccc21, C10H12FN

24
CN[C@H]1C[C@H](F)c2ccccc21
H -1.0004 -2.0158 -1.5162
C -0.4147 -1.5171 -0.7470
H -1.1286 -0.6704 3.3563
H 0.9068 -1.3285 -3.2056
C -0.6896 0.0099 2.6392
C 0.3904 2.1110 2.1186
C -0.1749 1.2364 3.0473
H 0.7915 3.0567 2.4558
C -0.0681 0.5552 0.3649
H 0.1785 0.2109 -3.6776
C 1.0201 -0.2394 -3.1518
H 0.5414 -2.0371 -0.6456
C -1.1303 -1.5483 0.5976
N 1.0638 0.2906 -1.7974
C 0.4483 1.7792 0.7677
H -0.2073 1.5132 4.0915
H 1.8757 -0.0699 -1.3099
H 1.9306 0.0381 -3.6783
C -0.6255 -0.3183 1.2919
F -2.5125 -1.4283 0.3909
H -0.9891 -2.4724 1.1556
H -0.9718 0.4165 -1.5648
C -0.1252 -0.0216 -1.0275
H 0.8909 2.4494 0.0442

Vibrational wavenumbers, cm⁻¹: 77, 95, 124, 132, 194, 246, 280, 341, 370, 404, 475, 498, 542, 580, 630, 691, 740, 772, 779, 827, 868, 896, 903, 964, 971, 1006, 1016, 1035, 1039, 1055, 1111, 1148, 1162, 1170, 1184, 1210, 1219, 1232, 1274, 1310, 1320, 1337, 1364, 1368, 1373, 1459, 1472, 1493, 1499, 1503, 1517, 1527, 1637, 1660, 2985, 3026, 3043, 3077, 3093, 3122, 3125, 3180, 3188, 3200, 3207, 3505
Zero-point energy: 531 kJ/mol
Entropy at 298.15 K (vibrations below 60 cm^-1 counted as 60): 417.8 J/(mol K)
Rotational constants (GHz): 1.358, 0.811, 0.543

CCO[C@]1(S(=O)(=O)c2nc(N(C)C)n(CN)c2C(C)=O)CCSC1, C14H24N4O4S2

48
CCO[C@]1(S(=O)(=O)c2nc(N(C)C)n(CN)c2C(C)=O)CCSC1
C 0.3192 -1.0348 -2.8588
H 0.0583 2.2557 3.2785
C -1.7437 1.9699 2.4433
H -0.2949 3.3766 2.1296
H -2.4991 4.2427 -0.7515
O 1.6198 -0.4607 -0.9822
H 2.3301 -1.4935 0.6790
S 1.5603 -1.1789 -4.1913
H 3.1371 1.3794 0.0129
H 3.5547 -1.0325 -0.5162
H 3.6724 0.4831 1.4419
H -3.8216 0.9937 -1.5621
H 0.5805 -2.6155 2.9641
O -1.2257 -2.9922 -1.1749
C -1.8424 1.1056 0.0728
C -0.9637 -0.8213 0.2557
C 2.7392 -2.1144 -3.1702
O 0.4955 -2.9393 0.6065
C 0.9905 -1.5536 -1.5936
H -3.9100 2.7376 -1.8770
H 1.9640 0.8942 1.2469
S -0.2426 -2.2676 -0.4292
H 1.3131 -3.5169 -2.3640
H -1.1484 -2.6888 2.6907
H -1.3585 3.6918 0.4653
O 0.1088 0.1420 3.5994
H -0.5548 -1.6312 -3.1031
H -2.0931 1.3923 3.2936
N -2.5575 2.1932 -0.4052
N -0.6788 2.8201 2.8785
C -1.8084 3.4443 -0.4902
H -0.5136 -2.1821 4.2874
N -1.5629 0.0257 -0.6280
H 3.5213 -1.4484 -2.8105
N -1.4268 1.0040 1.3691
C 2.6417 -0.7090 -0.0098
C -0.3178 -0.6948 2.8187
H 0.0299 0.0009 -2.7185
H -1.0208 3.3937 -1.2500
C -0.8535 -0.2534 1.5115
C 2.8672 0.5943 0.7169
H -2.5713 2.5581 2.0554
C 1.9254 -2.6828 -2.0180
H 2.5444 -3.0332 -1.1948
C -3.2426 1.9061 -1.6618
H 3.1888 -2.8977 -3.7749
C -0.3675 -2.1433 3.2109
H -2.5422 1.7810 -2.4926

Vibrational wavenumbers, cm⁻¹: 16, 21, 39, 46, 52, 60, 62, 78, 108, 122, 134, 143, 148, 171, 180, 183, 194, 211, 211, 222, 233, 254, 260, 264, 276, 298, 309, 317, 343, 346, 348, 379, 399, 414, 437, 457, 484, 538, 561, 570, 585, 597, 628, 664, 681, 707, 710, 734, 760, 764, 779, 828, 840, 871, 889, 917, 924, 958, 972, 992, 1007, 1013, 1046, 1053, 1056, 1074, 1105, 1118, 1124, 1135, 1136, 1152, 1167, 1184, 1189, 1190, 1221, 1234, 1237, 1264, 1270, 1279, 1305, 1311, 1314, 1321, 1350, 1363, 1368, 1397, 1403, 1405, 1423, 1433, 1447, 1460, 1465, 1473, 1478, 1486, 1487, 1488, 1490, 1499, 1499, 1505, 1508, 1509, 1516, 1539, 1541, 1581, 1671, 1708, 3000, 3015, 3027, 3044, 3066, 3067, 3070, 3095, 3099, 3105, 3106, 3110, 3126, 3126, 3132, 3134, 3151, 3155, 3160, 3167, 3168, 3172, 3527, 3618
Zero-point energy: 1036 kJ/mol
Entropy at 298.15 K (vibrations below 60 cm^-1 counted as 60): 724.6 J/(mol K)
Rotational constants (GHz): 0.296, 0.173, 0.145

C=CSc1cc(CSc2cc([N+](=O)[O-])cs2)c(C(=O)F)cc1Br, C14H9BrFNO3S3

32
C=CSc1cc(CSc2cc([N+](=O)[O-])cs2)c(C(=O)F)cc1Br
C 1.6842 -1.6704 0.6912
H 1.6675 -0.3297 3.9672
H 0.4472 3.5982 1.1598
C 2.0751 -0.3615 0.6147
C -1.5021 0.3128 -2.5127
H -0.7047 -3.2067 0.2544
H -0.5424 -3.6035 -1.4660
H -1.5441 0.7307 -3.5057
O -0.0093 -2.8042 -3.5286
O 2.8693 2.2474 1.1406
N 2.4801 1.6170 2.1144
H 2.3226 0.1482 -0.3018
Br -2.7213 2.7420 -1.7916
S 1.4943 -2.7959 -0.6291
C 1.7275 -0.5822 2.9230
C -1.9938 1.0470 -1.4419
F -0.5360 -0.9806 -4.6220
C -0.2218 2.8057 0.8586
H 0.0533 2.2190 -0.0069
C -0.9654 -0.9597 -2.3172
H -1.3705 -1.1557 1.0325
C -1.3375 2.5830 1.5509
C 2.0993 0.2381 1.8969
C -0.4534 -1.7055 -3.4887
C -1.4095 -0.7551 0.0278
S -2.5674 1.3626 1.2724
C -1.9415 0.5231 -0.1475
S 1.3688 -2.1347 2.3294
C -0.3333 -2.8572 -0.7067
H -1.5943 3.1875 2.4116
O 2.3838 2.0610 3.2494
C -0.9248 -1.5208 -1.0284

Vibrational wavenumbers, cm⁻¹: 14, 29, 34, 37, 50, 69, 77, 79, 103, 117, 138, 141, 159, 168, 180, 184, 247, 277, 281, 284, 318, 335, 362, 379, 404, 428, 444, 466, 510, 534, 552, 556, 577, 598, 607, 667, 678, 693, 704, 708, 722, 741, 779, 787, 797, 815, 878, 887, 900, 903, 922, 932, 941, 945, 976, 1018, 1036, 1056, 1114, 1152, 1168, 1189, 1224, 1264, 1271, 1294, 1297, 1304, 1363, 1375, 1419, 1420, 1470, 1475, 1500, 1554, 1582, 1598, 1626, 1636, 1859, 3083, 3152, 3162, 3179, 3183, 3234, 3247, 3248, 3267
Zero-point energy: 539 kJ/mol
Entropy at 298.15 K (vibrations below 60 cm^-1 counted as 60): 665.8 J/(mol K)
Rotational constants (GHz): 0.200, 0.156, 0.105

CP(C)[C@H]1CCO[C@H](Oc2cnon2)C1, C9H15N2O3P

30
CP(C)[C@H]1CCO[C@H](Oc2cnon2)C1
O -3.8631 -1.7781 1.0087
H -1.5407 1.3803 1.4612
H 3.0271 0.7716 -0.6512
O 1.0579 -1.9262 -1.0462
C 2.2023 -1.2055 -0.5937
H 3.0207 2.3974 1.0665
H -0.7332 2.6033 2.4355
H 3.0579 -1.7159 -1.0276
H -0.0907 -1.4564 0.5909
H 1.9833 3.1535 2.2679
O -1.1250 -2.2611 -0.9951
P 0.8849 1.2339 1.2821
C 0.8511 0.9174 -0.5551
C 1.9958 2.6980 1.2783
C -0.1065 -1.3894 -0.5037
H 0.7421 1.8920 -1.0412
C -3.3805 -3.0851 -0.6024
C -0.3295 0.0328 -0.9737
C -0.7227 2.0991 1.4695
N -2.5759 -1.4289 0.6504
H -3.4790 -3.8614 -1.3391
H -0.3959 0.0004 -2.0637
H -0.8810 2.8408 0.6835
H 1.6822 3.4416 0.5429
C -2.2753 -2.2296 -0.3333
C 2.1467 0.2491 -1.0303
H 2.1886 0.2872 -2.1212
H 2.2660 -1.2775 0.4967
H -1.2724 0.4105 -0.5828
N -4.3354 -2.7940 0.2261

Vibrational wavenumbers, cm⁻¹: 36, 47, 59, 64, 121, 154, 195, 203, 218, 240, 257, 278, 291, 313, 338, 361, 384, 490, 526, 539, 609, 615, 693, 707, 717, 730, 774, 831, 846, 866, 873, 887, 895, 911, 917, 950, 962, 969, 1009, 1026, 1070, 1076, 1099, 1102, 1113, 1154, 1212, 1219, 1229, 1272, 1306, 1317, 1323, 1333, 1353, 1376, 1391, 1417, 1432, 1463, 1465, 1470, 1475, 1482, 1485, 1499, 1509, 1512, 1632, 3009, 3014, 3019, 3021, 3023, 3038, 3049, 3085, 3110, 3111, 3119, 3125, 3128, 3129, 3283
Zero-point energy: 640 kJ/mol
Entropy at 298.15 K (vibrations below 60 cm^-1 counted as 60): 512.2 J/(mol K)
Rotational constants (GHz): 0.941, 0.331, 0.261

CP(C)[C@H]1CCO[C@@H](Oc2cnon2)C1, C9H15N2O3P

30
CP(C)[C@H]1CCO[C@@H](Oc2cnon2)C1
C -0.2932 -0.7913 0.0755
H -1.8657 1.2874 1.1086
H -1.0242 -1.2176 0.7660
C -1.8150 -0.9904 -2.8371
O 1.3774 -1.5485 1.5713
C 2.6127 -1.4714 2.0740
P -2.4626 0.0441 -1.4629
C 3.1982 -2.4581 2.9122
O 0.6319 0.5650 1.8353
N 4.4132 -2.0922 3.1873
H -1.8007 1.9280 -2.9073
H -0.1548 0.7958 -1.3715
H 1.7346 -0.0397 0.2213
C 0.9289 -0.4031 0.8716
H 1.0157 2.1457 0.5658
N 3.4717 -0.5197 1.8537
C -0.8687 0.4505 -0.6121
O 4.6014 -0.9001 2.5453
H -1.5075 -1.9665 -2.4655
H -3.4915 1.4476 -3.1418
H 0.0718 2.4878 2.0257
C -2.7114 1.6065 -2.3979
H -0.9713 -0.5161 -3.3423
H 2.7765 -3.3703 3.2931
H -3.0479 2.3980 -1.7308
C -1.0612 1.5617 0.4220
H -0.0187 -1.5559 -0.6514
H -2.6131 -1.1502 -3.5613
C 0.2146 1.7754 1.2174
H -1.3414 2.4976 -0.0640

Vibrational wavenumbers, cm⁻¹: 35, 45, 52, 66, 118, 132, 186, 197, 203, 218, 243, 269, 299, 313, 327, 351, 403, 455, 508, 538, 610, 620, 690, 708, 728, 753, 786, 826, 849, 866, 871, 889, 894, 917, 919, 948, 965, 984, 1004, 1012, 1071, 1095, 1105, 1115, 1126, 1172, 1213, 1214, 1221, 1286, 1295, 1315, 1320, 1331, 1359, 1380, 1386, 1411, 1423, 1465, 1469, 1471, 1476, 1479, 1485, 1490, 1499, 1510, 1630, 2985, 2995, 3003, 3022, 3024, 3038, 3048, 3092, 3106, 3112, 3112, 3121, 3129, 3131, 3282
Zero-point energy: 639 kJ/mol
Entropy at 298.15 K (vibrations below 60 cm^-1 counted as 60): 516.9 J/(mol K)
Rotational constants (GHz): 1.495, 0.223, 0.206